**Acidities (calculated, gas phase, 298.15 K, ±0.019 eV)**

O=CC1C2CC12:

{"ion_formed": "O=C[C-]1C2CC12", "atom": "C", "deprotonation_enthalpy_ev": 16.369}

O=[N+]([O-])C1C2C(Cl)C21:

{"ion_formed": "O=[N+]([O-])[C-]1C2C(Cl)C12", "atom": "C", "deprotonation_enthalpy_ev": 15.603}

OCC1C2C(C3CO3)C12:

{"ion_formed": "[O-]CC1C2C(C3CO3)C12", "atom": "O", "deprotonation_enthalpy_ev": 16.040}

OCC1C2CC12:

{"ion_formed": "[O-]CC1C2CC12", "atom": "O", "deprotonation_enthalpy_ev": 16.198}

C#CC1C2C=CC12:

{"ion_formed": "[C-]#CC1C2C=CC12", "atom": "C", "deprotonation_enthalpy_ev": 16.254}